Electron affinities of radicals, calculated (isolated molecules, 298.15 K, from a machine-learned potential, ±0.5 kcal/mol):

radical: anion, electron affinity (kcal/mol)
- [CH2]C(=O)N=CC(C)C: [CH2-]C(=O)N=CC(C)C, 46.6
- COCC[C](C)C(N)=O: COCC[C-](C)C(N)=O, 29.6
- COCCC(C)C([NH])=O: COCCC(C)C([NH-])=O, 67.7
- C=C[N]C(C=C)P(C)C: C=C[N-]C(C=C)P(C)C, 35.5
- [C]#Cc1nnc(CN)o1: [C-]#Cc1nnc(CN)o1, 92.3
- C#Cc1nnc(C[NH])o1: C#Cc1nnc(C[NH-])o1, 34.8
- [C]#CC=CC1CC1C: [C-]#CC=CC1CC1C, 67.7
- C=CC1CCC([NH])C1: C=CC1CCC([NH-])C1, 21.8
- COC(=O)[C]1CCCO1: COC(=O)[C-]1CCCO1, 21.9
- CC([NH])CO: CC([NH-])CO, 31.7
- CC(N)C[O]: CC(N)C[O-], 47.0